## Computed bonds broken and formed (gas phase, 298.15 K, bond dissociation enthalpies in kcal/mol, ±0.5 kcal/mol)

NC(=O)CCc1ccccc1 + OO (hydrogen peroxide) -> OCc1ccccc1 (benzyl alcohol) + NC(=O)CO
Broken: C-C in NC(=O)CCc1ccccc1 75.0, O-O in OO (hydrogen peroxide) 50.1
Formed: C-O in OCc1ccccc1 (benzyl alcohol) 81.3, C-O in NC(=O)CO 92.2
ΔH = 125.1 - 173.5 = -48.4 kcal/mol

CC(C=O)C(N)=O + F (hydrogen fluoride) -> CC(F)C(N)=O + C=O (formaldehyde)
Broken: C-C in CC(C=O)C(N)=O 76.7, F-H in F (hydrogen fluoride) 136.3
Formed: C-F in CC(F)C(N)=O 108.8, C-H in C=O (formaldehyde) 88.1
ΔH = 213.0 - 196.9 = 16.1 kcal/mol

Nc1cnoc1C(F)F + Cl (hydrogen chloride) -> Nc1cnoc1C(F)(F)Cl + [H][H] (hydrogen)
Broken: C-H in Nc1cnoc1C(F)F 93.9, Cl-H in Cl (hydrogen chloride) 103.0
Formed: C-Cl in Nc1cnoc1C(F)(F)Cl 76.5, H-H in [H][H] (hydrogen) 104.1
ΔH = 196.9 - 180.6 = 16.3 kcal/mol